## Reaction thermochemistry (computed, gas phase, 298.15 K, ±0.8 kcal/mol)

{"reaction": "NC(=O)COc1cccc(Cc2ccccc2)c1 + C ⇌ Cc1cccc(OCC(N)=O)c1 + Cc1ccccc1", "heat_of_reaction_kcal_per_mol": 3.5}
{"reaction": "NC(=O)COc1cccc(Cc2ccccc2)c1 + ClCl ⇌ NC(=O)COc1cccc(Cc2ccc(Cl)cc2)c1 + Cl", "heat_of_reaction_kcal_per_mol": -29.6}
{"reaction": "NC(=O)COc1cccc(Cc2ccccc2)c1 + O[N+](=O)[O-] ⇌ NC(=O)COc1cc(Cc2ccccc2)ccc1[N+](=O)[O-] + O", "heat_of_reaction_kcal_per_mol": -26.6}
{"reaction": "NC(=O)COc1cccc(Cc2ccccc2)c1 + ClCl ⇌ NC(=O)COc1cccc(C(Cl)c2ccccc2)c1 + Cl", "heat_of_reaction_kcal_per_mol": -27.6}
{"reaction": "NC(=O)COc1cccc(Cl)c1 + ClCl ⇌ NC(=O)COc1ccc(Cl)c(Cl)c1 + Cl", "heat_of_reaction_kcal_per_mol": -26.6}
{"reaction": "NC(=O)COc1cccc(Cl)c1 + ClCl ⇌ NC(=O)COc1cccc(Cl)c1Cl + Cl", "heat_of_reaction_kcal_per_mol": -26.3}
{"reaction": "NC(=O)COc1cccc(Cl)c1 + ClCl ⇌ NC(=O)C(Cl)Oc1cccc(Cl)c1 + Cl", "heat_of_reaction_kcal_per_mol": -27.7}
{"reaction": "NC(=O)COc1cccc(Cl)c1 + C ⇌ CC(N)=O + COc1cccc(Cl)c1", "heat_of_reaction_kcal_per_mol": 4.3}
{"reaction": "NC(=O)COc1cccc(N)c1 + C ⇌ CC(N)=O + COc1cccc(N)c1", "heat_of_reaction_kcal_per_mol": 5.0}
{"reaction": "NC(=O)COc1cccc(N)c1 + O ⇌ N + Nc1cccc(OCC(=O)O)c1", "heat_of_reaction_kcal_per_mol": 4.6}
{"reaction": "NC(=O)COc1cccc(N)c1 + ClCl ⇌ NC(=O)COc1cccc(N)c1Cl + Cl", "heat_of_reaction_kcal_per_mol": -29.5}
{"reaction": "NC(=O)COc1cccc(N)c1 + C ⇌ CCOc1cccc(N)c1 + NC=O", "heat_of_reaction_kcal_per_mol": 7.7}
{"reaction": "NC(=O)c1cccc(OCBr)c1 + ClCl ⇌ NC(=O)c1ccc(Cl)c(OCBr)c1 + Cl", "heat_of_reaction_kcal_per_mol": -27.1}
{"reaction": "NC(=O)c1cccc(OCBr)c1 + C ⇌ Cc1cccc(OCBr)c1 + NC=O", "heat_of_reaction_kcal_per_mol": 8.2}
{"reaction": "NC(=O)c1cccc(OCBr)c1 + O ⇌ N + O=C(O)c1cccc(OCBr)c1", "heat_of_reaction_kcal_per_mol": 0.2}
{"reaction": "NC(=O)c1cccc(OCBr)c1 + Cl ⇌ NC(=O)c1cccc(OCCl)c1 + Br", "heat_of_reaction_kcal_per_mol": 1.6}
{"reaction": "NC(=O)c1cccc(OCC(=O)O)c1 + O[N+](=O)[O-] ⇌ NC(=O)c1cc(OCC(=O)O)cc([N+](=O)[O-])c1 + O", "heat_of_reaction_kcal_per_mol": -29.7}
{"reaction": "NC(=O)c1cccc(OCC(=O)O)c1 + C ⇌ CC(=O)O + COc1cccc(C(N)=O)c1", "heat_of_reaction_kcal_per_mol": 0.2}
{"reaction": "NC(=O)c1cccc(OCC(=O)O)c1 + CO ⇌ COC(=O)COc1cccc(C(N)=O)c1 + O", "heat_of_reaction_kcal_per_mol": -5.5}
{"reaction": "NC(=O)c1cccc(OCC(=O)O)c1 + C ⇌ Cc1cccc(OCC(=O)O)c1 + NC=O", "heat_of_reaction_kcal_per_mol": 8.7}
{"reaction": "NC(=O)c1cccc(OCF)c1 + O[N+](=O)[O-] ⇌ NC(=O)c1ccc([N+](=O)[O-])c(OCF)c1 + O", "heat_of_reaction_kcal_per_mol": -24.0}
{"reaction": "NC(=O)c1cccc(OCF)c1 + ClCl ⇌ NC(=O)c1cccc(OC(F)Cl)c1 + Cl", "heat_of_reaction_kcal_per_mol": -28.7}
{"reaction": "NC(=O)c1cccc(OCF)c1 + C ⇌ Cc1cccc(OCF)c1 + NC=O", "heat_of_reaction_kcal_per_mol": 8.1}
{"reaction": "NC(=O)c1cccc(OCF)c1 + O[N+](=O)[O-] ⇌ NC(=O)c1cc(OCF)cc([N+](=O)[O-])c1 + O", "heat_of_reaction_kcal_per_mol": -29.2}
{"reaction": "NC(=O)c1cccc(OCS)c1 + ClCl ⇌ NC(=O)c1cccc(OCS)c1Cl + Cl", "heat_of_reaction_kcal_per_mol": -23.2}
{"reaction": "NC(=O)c1cccc(OCS)c1 + ClCl ⇌ NC(=O)c1cccc(OC(S)Cl)c1 + Cl", "heat_of_reaction_kcal_per_mol": -27.0}
{"reaction": "NC(=O)c1cccc(OCS)c1 + O[N+](=O)[O-] ⇌ NC(=O)c1cc(OCS)ccc1[N+](=O)[O-] + O", "heat_of_reaction_kcal_per_mol": -24.2}
{"reaction": "NC(=O)c1cccc(OCS)c1 + ClCl ⇌ NC(=O)c1cc(Cl)cc(OCS)c1 + Cl", "heat_of_reaction_kcal_per_mol": -28.8}
{"reaction": "NC(=O)c1cccc(OCc2ccccc2)c1 + O[N+](=O)[O-] ⇌ NC(=O)c1ccc([N+](=O)[O-])c(OCc2ccccc2)c1 + O", "heat_of_reaction_kcal_per_mol": -24.9}
{"reaction": "NC(=O)c1cccc(OCc2ccccc2)c1 + O[N+](=O)[O-] ⇌ NC(=O)c1cccc(OCc2ccccc2)c1[N+](=O)[O-] + O", "heat_of_reaction_kcal_per_mol": -22.9}
{"reaction": "NC(=O)c1cccc(OCc2ccccc2)c1 + C ⇌ Cc1cccc(OCc2ccccc2)c1 + NC=O", "heat_of_reaction_kcal_per_mol": 8.9}
{"reaction": "NC(=O)c1cccc(OCc2ccccc2)c1 + ClCl ⇌ NC(=O)c1cccc(OC(Cl)c2ccccc2)c1 + Cl", "heat_of_reaction_kcal_per_mol": -30.2}